# Electron affinities of radicals, calculated (gas phase, 298.15 K, machine-learned potential, ±0.7 kcal/mol)

| radical | anion | electron affinity (kcal/mol) |
| --- | --- | --- |
| [C]#CCC(C=C)CC(C=C)Oc1ccccc1 | [C-]#CCC(C=C)CC(C=C)Oc1ccccc1 | 76.8 |
| [C]#CCC(C=C)CC(C=C)c1ccc(C#N)cc1 | [C-]#CCC(C=C)CC(C=C)c1ccc(C#N)cc1 | 78.1 |
| [C]#CC(C=C)CC(C=C)c1ccc([N+](=O)[O-])cc1 | [C-]#CC(C=C)CC(C=C)c1ccc([N+](=O)[O-])cc1 | 81.7 |